Electron affinities of radicals, calculated (isolated molecules, 298.15 K, ±2 kJ/mol)

radical: anion; electron affinity (kJ/mol)
[CH2]C(=O)c1cc2cccc(SC)c2[nH]1: [CH2-]C(=O)c1cc2cccc(SC)c2[nH]1; 231.5
CSc1cccc2c1[N]C(C(C)=O)=C2: CSc1cccc2cc(C(C)=O)[n-]c12; 277.9
[O]B(O)OCCCO: [O-]B(O)OCCCO; 345.8